# Calculated geometry (gas phase, Å, at the energy minimum)

## CN[C@H]1CC[C@@H](SC)C[C@H]1/N=N/c1nccs1, C11H18N4S2

35
CN[C@H]1CC[C@@H](SC)C[C@H]1/N=N/c1nccs1
C 1.9899 0.0484 0.5945
H -2.6621 2.4898 -4.4530
C -0.9301 3.5944 -3.6725
H -2.9187 0.8762 3.6465
H 1.3999 -2.3226 1.8952
H 2.3748 -3.1101 -2.1768
N 0.4007 2.1677 -0.7374
C 0.7438 0.8153 1.0437
H 0.7500 -3.6185 -1.6501
C 0.8192 -2.1325 0.9855
H 1.0477 1.7362 1.5442
H -1.5020 0.0622 4.2986
S -1.7009 1.5346 -2.4106
H -2.5463 -0.7779 3.1455
N -0.0541 3.5135 -2.6246
H 0.9852 -2.9278 -3.2599
H -1.8463 0.9590 1.5326
C -2.1081 0.1929 3.4018
C -0.1312 -0.0150 1.9772
H 0.5746 -3.1072 0.5618
C -1.8836 2.6191 -3.7206
H 2.6205 -0.0825 1.4780
N -0.0647 1.1850 -0.1272
H 0.4514 -0.1863 2.8901
N -1.2862 0.7848 2.3584
C 1.7019 -1.3397 0.0230
H -1.0497 -1.9696 2.0362
S 0.9896 -1.2071 -1.6489
H 2.6565 -1.8537 -0.1095
H -1.0497 -1.2098 0.4463
C 1.3109 -2.8836 -2.2233
H 2.5439 0.6561 -0.1208
H -0.8259 4.3959 -4.3855
C -0.4525 -1.3728 1.3465
C -0.3482 2.4857 -1.8850

Rotational constants (GHz): 0.503, 0.290, 0.222

## O[C@H](c1ccon1)c1cc(COc2nnn[nH]2)no1, C9H8N6O4

27
O[C@H](c1ccon1)c1cc(COc2nnn[nH]2)no1
N 4.1848 -0.4509 -2.3738
C -2.4711 0.6041 -0.1740
C -2.2294 1.9168 0.5199
H -2.0216 1.5101 2.7244
C -0.4088 -0.9659 -0.5168
C 1.3887 -2.7143 0.3097
C 0.2192 -1.8013 0.4493
H -2.4183 1.6813 -1.7746
O 2.6340 -1.9810 0.2842
H -3.4285 0.2076 0.1811
O -2.5060 0.7436 -1.5691
N 2.3437 -1.5938 -2.0429
C -2.0425 2.1985 1.9009
C 2.9710 -1.4965 -0.8988
C -1.8776 3.5408 1.9148
O -1.4045 -0.8218 1.4616
H 1.3154 -3.3148 -0.5938
H -0.1580 -0.8362 -1.5523
H 1.4586 -3.3461 1.1882
N 3.1374 -0.9283 -2.9383
C -1.4063 -0.3855 0.1876
N -2.1789 3.0005 -0.2059
N 4.1010 -0.7988 -1.0679
N -0.3593 -1.7234 1.6225
H 4.8125 -0.5463 -0.4066
H -1.7012 4.2563 2.6976
O -1.9544 4.0453 0.6730

Rotational constants (GHz): 0.633, 0.200, 0.181

## NCc1ccc2cc(F)oc2c1, C9H8FNO

20
NCc1ccc2cc(F)oc2c1
H 2.2794 -0.3166 0.7432
H -2.2415 0.2954 3.3739
C -0.9964 0.0543 1.4744
N 2.8373 0.3989 -1.7457
H 2.5640 1.3692 -1.8322
C -1.4598 0.0269 0.1590
H -1.0567 -0.1321 -1.9499
H 3.4920 0.2067 -2.4915
H 1.1083 -0.3268 -2.8029
C 0.3767 -0.0741 1.6962
H 0.7818 -0.0553 2.6980
C 1.2119 -0.2270 0.6008
H 2.0189 -1.4964 -1.8594
O -2.8279 0.1736 0.1307
C -3.1832 0.2856 1.4258
F -4.4711 0.4316 1.6078
C 1.6637 -0.4639 -1.8688
C 0.7168 -0.2564 -0.7145
C -2.1666 0.2274 2.3048
C -0.6475 -0.1210 -0.9495

Rotational constants (GHz): 3.031, 0.496, 0.436

## CN(C)[C@H]1C[C@H](C=O)[C@H](C(N)=O)[C@H](F)[C@H]1S, C10H17FN2O2S

33
CN(C)[C@H]1C[C@H](C=O)[C@H](C(N)=O)[C@H](F)[C@H]1S
H 0.3934 1.0232 -1.0272
H -2.3594 0.1052 1.4147
H -1.1870 2.2777 2.0834
H 1.5501 -0.7945 -3.9377
O -1.3643 2.5751 0.1074
H -0.6018 -1.4139 1.9220
F 1.4463 1.1108 1.3994
C -1.3729 0.3405 1.0018
C -1.2761 -0.1795 -0.4262
C 1.0459 -0.2410 1.3679
H 0.4890 -2.5585 -1.3013
H 0.3386 0.9883 4.9374
H -0.5847 -0.4050 -4.2509
N 0.2199 -0.6141 -2.3463
C -0.5515 0.0892 3.3709
H 1.7556 -0.7817 1.9965
H 1.8766 0.6090 -2.9034
N 0.5144 0.6358 4.0128
C -1.2855 1.8510 1.0698
C 1.5547 -0.4427 -2.9085
C -0.3567 -0.3494 1.9224
H 2.1739 -0.4233 -0.3926
C 1.1733 -0.7096 -0.0740
H 2.2836 -1.0369 -2.3618
C -0.7525 -0.0102 -3.2514
C 0.1353 -0.0475 -0.9961
H -1.9689 0.3948 -1.0349
H 1.2677 1.0397 3.4867
H -0.6615 1.0844 -3.2895
S 1.0736 -2.5314 -0.0911
H -1.7665 -0.2659 -2.9610
O -1.6231 -0.0924 3.9170
H -1.5798 -1.2272 -0.4562

Rotational constants (GHz): 0.736, 0.365, 0.303

## CC(=O)Nc1[nH]nnc1/N=N/[C@H]1CC[C@@H](S)C[C@H]1C, C11H18N6OS

37
CC(=O)Nc1[nH]nnc1/N=N/[C@H]1CC[C@@H](S)C[C@H]1C
H -0.8191 -1.7001 -2.4252
C 0.0551 -1.8906 2.1697
H -2.7258 -0.3704 -1.5122
C 0.4848 1.6690 3.2287
H -1.4983 1.2471 -0.0961
H 0.3931 0.1688 -3.4299
H 2.1082 -1.2116 -1.3102
N -0.2122 -4.0014 1.5158
H 1.4725 2.0096 3.5314
N 0.0425 -4.0258 2.7840
H 0.2785 2.0099 2.2164
C 0.8603 1.2341 -1.6357
H -0.0033 -0.0684 1.3377
N -0.4521 -2.3868 -0.2471
H -0.5166 2.4864 -2.6946
H -0.2394 2.1047 3.9134
N 0.2071 -2.7406 3.1928
S 0.0497 3.6131 -0.6597
N 0.1523 -0.5213 2.2283
H -1.1268 4.2360 -0.7963
C -1.8509 0.1402 -1.9166
C -0.3577 2.1522 -1.6671
H -2.0575 0.3502 -2.9688
O 0.6199 -0.3975 4.4357
C 0.6116 -0.0748 -2.3847
H 2.6916 -0.4875 -2.8082
C -1.6095 1.4463 -1.1637
H 1.1205 1.0116 -0.5963
C 1.8375 -0.9755 -2.3398
C 0.4321 0.1751 3.3767
H -2.4727 2.1051 -1.2725
C -0.6391 -0.7875 -1.8519
H 1.6526 -1.9159 -2.8584
C -0.2162 -2.7114 1.0863
H 1.7200 1.7460 -2.0725
N -0.4125 -1.1500 -0.4550
H 0.4197 -2.4885 4.1454

Rotational constants (GHz): 0.463, 0.245, 0.182

## CC(=O)Nc1[nH]nnc1/N=N/[C@H]1CC[C@@H](S)C[C@@H]1C, C11H18N6OS

37
CC(=O)Nc1[nH]nnc1/N=N/[C@H]1CC[C@@H](S)C[C@@H]1C
H -2.5786 0.8227 0.9407
H -1.2302 0.7259 -1.1888
H -1.2427 0.0979 1.8408
N 0.4466 0.1079 -0.1720
C -1.7607 -1.3806 -2.9186
C -0.4826 -1.0383 -2.1656
H 1.3723 1.8592 0.6653
H -3.6982 -2.2423 -2.5809
H -1.1425 -3.6086 -1.0577
N 4.0887 -1.1087 1.9085
C 2.7916 2.9475 1.7684
H 2.6993 5.0549 1.5826
N 1.1096 -0.9150 0.1283
H 0.1893 -0.4650 -2.8067
C 2.2618 -0.6363 0.8511
N 2.2312 1.8324 1.1994
H 1.3273 4.3300 2.4217
H -3.5348 -0.3782 -1.0583
C 2.7524 0.5685 1.3271
C -1.7760 -0.9599 0.0156
H 4.4971 0.8644 2.4527
H -2.2355 -0.4555 -3.2623
C -3.0390 -1.3115 -0.7649
H 0.0504 -1.9458 -1.8816
N 3.1131 -1.6258 1.2351
H -1.5316 -1.9776 -3.8004
C -2.1241 -0.1241 1.2406
C -0.7891 -0.2349 -0.9051
O 3.8309 2.8866 2.4000
H -1.2889 -1.8816 0.3457
C 2.0104 4.2168 1.5805
S -2.2942 -3.8452 -1.6947
H 1.4301 4.2102 0.6607
H -3.7291 -1.8546 -0.1184
H -2.8379 -0.6520 1.8725
N 3.8771 0.2326 1.9706
C -2.7634 -2.1162 -2.0322

Rotational constants (GHz): 0.666, 0.162, 0.143